Conformers (calculated, isolated molecules, atoms numbered as in the SMILES, hydrogens last, ±0.1 kcal/mol)

C=CC[C@H]1C(=O)N[C@@H]1CCO:

| conformer | shape | ΔE (kcal/mol) |
| --- | --- | --- |
| 1 | C1-C2-C3-C4 -4°; C2-C3-C4-C5 -175°; N7-C8-C9-C10 74°; C8-C9-C10-O11 -60°; C9-C10-O11-H24 -177° | 0.00 |
| 2 | C1-C2-C3-C4 -116°; C2-C3-C4-C5 -172°; N7-C8-C9-C10 75°; C8-C9-C10-O11 -59°; C9-C10-O11-H24 -177° | 0.19 |
| 3 | C1-C2-C3-C4 -118°; C2-C3-C4-C5 -169°; N7-C8-C9-C10 -172°; C8-C9-C10-O11 -62°; C9-C10-O11-H24 -177° | 0.31 |
| 4 | C1-C2-C3-C4 -117°; C2-C3-C4-C5 -47°; N7-C8-C9-C10 179°; C8-C9-C10-O11 61°; C9-C10-O11-H24 176° | 0.31 |
| 5 | C1-C2-C3-C4 114°; C2-C3-C4-C5 -172°; N7-C8-C9-C10 65°; C8-C9-C10-O11 59°; C9-C10-O11-H24 178° | 0.40 |

N#CCC[C@H](C=O)CCl:

| conformer | shape | ΔE (kcal/mol) |
| --- | --- | --- |
| 1 | C2-C3-C4-C5 -59°; C3-C4-C5-C6 -71°; C4-C5-C6-O7 6°; C4-C5-C8-Cl9 62° | 0.00 |
| 2 | C2-C3-C4-C5 55°; C3-C4-C5-C6 -178°; C4-C5-C6-O7 -142°; C4-C5-C8-Cl9 50° | 0.85 |
| 3 | C2-C3-C4-C5 -59°; C3-C4-C5-C6 -67°; C4-C5-C6-O7 -8°; C4-C5-C8-Cl9 -175° | 1.06 |
| 4 | C2-C3-C4-C5 -172°; C3-C4-C5-C6 71°; C4-C5-C6-O7 -119°; C4-C5-C8-Cl9 -56° | 1.65 |
| 5 | C2-C3-C4-C5 -62°; C3-C4-C5-C6 77°; C4-C5-C6-O7 -144°; C4-C5-C8-Cl9 -55° | 1.83 |

C#C/C(=C/N)C1CC1:

| conformer | shape | ΔE (kcal/mol) |
| --- | --- | --- |
| 1 | C3-C4-N5-H11 -19°; C2-C3-C6-C7 -116° | 0.00 |
| 2 | C3-C4-N5-H11 24°; C2-C3-C6-C7 -148° | 4.26 |

CC(C)[C@H]1CCCC[C@H]1C#N:

| conformer | shape | ΔE (kcal/mol) |
| --- | --- | --- |
| 1 | C1-C2-C4-C5 -178°; C2 on C4 equatorial; C10 on C9 axial | 0.00 |
| 2 | C1-C2-C4-C5 82°; C2 on C4 equatorial; C10 on C9 axial | 1.50 |
| 3 | C1-C2-C4-C5 57°; C2 on C4 axial; C10 on C9 equatorial | 4.30 |
| 4 | C1-C2-C4-C5 56°; C2 on C4 axial; C10 on C9 equatorial | 5.54 |
| 5 | C1-C2-C4-C5 180° | 5.78 |

CC(=O)O[C@H]1CCC(=O)[C@H](CN)C1:

| conformer | shape | ΔE (kcal/mol) |
| --- | --- | --- |
| 1 | C1-C2-O4-C5 179°; C2-O4-C5-C6 159°; C8-C10-C11-N12 66°; C10-C11-N12-H25 -74° | 0.00 |
| 2 | C1-C2-O4-C5 180°; C2-O4-C5-C6 82°; C8-C10-C11-N12 -64°; C10-C11-N12-H25 58° | 1.30 |
| 3 | C1-C2-O4-C5 -180°; C2-O4-C5-C6 81°; C8-C10-C11-N12 176°; C10-C11-N12-H25 -71° | 1.56 |
| 4 | C1-C2-O4-C5 180°; C2-O4-C5-C6 159°; C8-C10-C11-N12 173°; C10-C11-N12-H25 61° | 2.35 |
| 5 | C1-C2-O4-C5 179°; C2-O4-C5-C6 158°; C8-C10-C11-N12 -69°; C10-C11-N12-H25 163° | 2.56 |

CC(=O)O[C@H]1CCC(=O)[C@@H](CN)C1:

| conformer | shape | ΔE (kcal/mol) |
| --- | --- | --- |
| 1 | C1-C2-O4-C5 179°; C2-O4-C5-C6 158°; C8-C10-C11-N12 63°; C10-C11-N12-H25 166° | 0.00 |
| 2 | C1-C2-O4-C5 179°; C2-O4-C5-C6 157°; C8-C10-C11-N12 -65°; C10-C11-N12-H25 -59° | 0.70 |
| 3 | C1-C2-O4-C5 179°; C2-O4-C5-C6 157°; C8-C10-C11-N12 -172°; C10-C11-N12-H25 -74° | 1.75 |
| 4 | C1-C2-O4-C5 180°; C2-O4-C5-C6 158°; C8-C10-C11-N12 -174°; C10-C11-N12-H25 58° | 2.11 |
| 5 | C1-C2-O4-C5 179°; C2-O4-C5-C6 158°; C8-C10-C11-N12 -77°; C10-C11-N12-H25 160° | 2.97 |